# Acidities (computed, isolated molecules, 298.15 K, from a machine-learned potential, ±0.019 eV)

## CC(C)C1CC1=O

ion formed	atom	deprotonation enthalpy (eV)
CC(C)C1[CH-]C1=O	C	15.867
CC(C)[C-]1CC1=O	C	15.939

## COC(=O)C1CC1=O

ion formed	atom	deprotonation enthalpy (eV)
COC(=O)[C-]1CC1=O	C	15.063

## COc1ccc(C2CC2=O)cc1

ion formed	atom	deprotonation enthalpy (eV)
COc1ccc([C-]2CC2=O)cc1	C	15.337
COc1ccc(C2[CH-]C2=O)cc1	C	15.522

## N#CCC1CC1=O

ion formed	atom	deprotonation enthalpy (eV)
N#CCC1[CH-]C1=O	C	15.263
N#CC[C-]1CC1=O	C	15.438
N#C[CH-]C1CC1=O	C	15.630

## N#Cc1ccc(C2CC2=O)cc1

ion formed	atom	deprotonation enthalpy (eV)
N#Cc1ccc([C-]2CC2=O)cc1	C	14.646

## NC(=O)C1CC1=O

ion formed	atom	deprotonation enthalpy (eV)
NC(=O)[C-]1CC1=O	C	15.113
NC(=O)C1[CH-]C1=O	C	15.187
[NH-]C(=O)C1CC1=O	N	15.233

## NC1CC1=O

ion formed	atom	deprotonation enthalpy (eV)
NC1[CH-]C1=O	C	15.671
N[C-]1CC1=O	C	16.010

## NCC1CC1=O

ion formed	atom	deprotonation enthalpy (eV)
NCC1[CH-]C1=O	C	15.759
NC[C-]1CC1=O	C	15.818
[NH-]CC1CC1=O	N	16.640